# Conformers (computed, gas phase, atoms numbered as in the SMILES, hydrogens last, from a machine-learned potential, ±0.1 kcal/mol)

## OB(O)[C@H]1O[C@@H]1C(F)(F)F

conformer: shape, ΔE (kcal/mol)
- 1: H11-O1-B2-O3 -175°; O1-B2-O3-H12 0°; O1-B2-C4-O5 -6°; O5-C6-C7-F8 77°; hydrogen bond O1-H···O5 2.29 Å, 0.00
- 2: H11-O1-B2-O3 -176°; O1-B2-O3-H12 -179°; O1-B2-C4-O5 -5°; O5-C6-C7-F8 77°; hydrogen bond O1-H···O5 2.28 Å, 2.44

## C#CCOCC#C

- 1: C2-C3-O4-C5 -64°; C3-O4-C5-C6 -64°, 0.00
- 2: C2-C3-O4-C5 66°; C3-O4-C5-C6 179°, 1.46
- 3: C2-C3-O4-C5 -180°; C3-O4-C5-C6 -180°, 2.85
- 4: C2-C3-O4-C5 67°; C3-O4-C5-C6 -92°, 3.03

## C=CCCOC(=O)OCc1ccco1

- 1: C1-C2-C3-C4 -118°; C2-C3-C4-O5 -63°; C3-C4-O5-C6 -180°; C4-O5-C6-O7 1°; O5-C6-O8-C9 -177°, 0.00
- 2: C1-C2-C3-C4 -116°; C2-C3-C4-O5 -174°; C3-C4-O5-C6 -82°; C4-O5-C6-O7 -1°; O5-C6-O8-C9 176°, 0.03
- 3: C1-C2-C3-C4 -119°; C2-C3-C4-O5 67°; C3-C4-O5-C6 -170°; C4-O5-C6-O7 1°; O5-C6-O8-C9 -176°, 0.43
- 4: C1-C2-C3-C4 3°; C2-C3-C4-O5 -71°; C3-C4-O5-C6 176°; C4-O5-C6-O7 -1°; O5-C6-O8-C9 -178°, 0.91
- 5: C1-C2-C3-C4 -122°; C2-C3-C4-O5 55°; C3-C4-O5-C6 75°; C4-O5-C6-O7 3°; O5-C6-O8-C9 173°, 1.11

## C[C@H](N)c1nc(C=O)cc2cc3c(c(O)c12)NC3

- 1: C1-C2-N3-H23 175°; C1-C2-C4-N5 -110°; N5-C6-C7-O8 179°; C13-C14-O15-H28 -159°; hydrogen bond O15-H···N3 1.64 Å, 0.00
- 2: C1-C2-N3-H23 -70°; C1-C2-C4-N5 13°; N5-C6-C7-O8 -180°; C13-C14-O15-H28 153°; hydrogen bond O15-H···N3 1.68 Å, 0.09
- 3: C1-C2-N3-H23 47°; C1-C2-C4-N5 13°; N5-C6-C7-O8 -179°; C13-C14-O15-H28 152°; hydrogen bond O15-H···N3 1.68 Å, 0.14
- 4: C1-C2-N3-H23 174°; C1-C2-C4-N5 -112°; N5-C6-C7-O8 -2°; C13-C14-O15-H28 -162°; hydrogen bond O15-H···N3 1.63 Å, 2.68

## CS(=O)(=O)[C@](N)(C#N)CCc1ccccc1

- 1: C1-S2-C5-N6 60°; S2-C5-N6-H20 65°; S2-C5-C9-C10 166°; C5-C9-C10-C11 59°; C9-C10-C11-C12 -108°, 0.00
- 2: C1-S2-C5-N6 172°; S2-C5-N6-H20 -56°; S2-C5-C9-C10 -179°; C5-C9-C10-C11 -177°; C9-C10-C11-C12 95°, 0.43
- 3: C1-S2-C5-N6 67°; S2-C5-N6-H20 67°; S2-C5-C9-C10 -61°; C5-C9-C10-C11 -66°; C9-C10-C11-C12 117°, 1.47
- 4: C1-S2-C5-N6 167°; S2-C5-N6-H20 -48°; S2-C5-C9-C10 -176°; C5-C9-C10-C11 82°; C9-C10-C11-C12 64°, 1.83
- 5: C1-S2-C5-N6 63°; S2-C5-N6-H20 -172°; S2-C5-C9-C10 -167°; C5-C9-C10-C11 -60°; C9-C10-C11-C12 113°, 1.94

## c1ccc2c(c1)O[C@H](CNc1cnno1)N[C@H]1COCC[C@H]21

- 1: O7-C8-C9-N10 -65°; C8-C9-N10-C11 -162°; C9-N10-C11-C12 -160°; N16 on C17 equatorial; C4 on C22 equatorial, 0.00
- 2: O7-C8-C9-N10 -54°; C8-C9-N10-C11 -92°; C9-N10-C11-C12 -13°; N16 on C17 equatorial; C4 on C22 equatorial, 1.37
- 3: O7-C8-C9-N10 178°; C8-C9-N10-C11 -178°; C9-N10-C11-C12 15°; N16 on C17 equatorial; C4 on C22 equatorial, 1.52
- 4: O7-C8-C9-N10 -61°; C8-C9-N10-C11 -83°; C9-N10-C11-C12 162°; N16 on C17 equatorial; C4 on C22 equatorial, 1.73
- 5: O7-C8-C9-N10 -179°; C8-C9-N10-C11 -79°; C9-N10-C11-C12 -162°; N16 on C17 equatorial; C4 on C22 equatorial, 3.79